# Geometry and vibrations, computed (isolated molecules, Å, at the energy minimum)

## COc1nnc(S(=O)(=O)N(C)c2ccc(SCO)c(OC)c2)[nH]1, C12H16N4O5S2

39
COc1nnc(S(=O)(=O)N(C)c2ccc(SCO)c(OC)c2)[nH]1
H 1.156 -1.725 -1.744
C -0.665 1.414 0.031
O -3.935 0.302 -0.843
H -2.731 0.950 2.497
H -3.789 0.396 -2.850
C -0.132 -2.199 -0.108
C 0.579 1.173 0.596
N 2.990 0.828 0.360
H -3.152 -3.066 -0.671
O 4.425 -1.152 0.763
H 2.962 2.175 1.929
O -1.219 -2.509 -0.791
H -2.643 -1.936 0.607
N 0.033 -2.184 1.194
C 3.225 1.132 1.781
H -2.137 -3.641 0.689
O 3.484 -0.761 -1.508
S -2.316 2.086 -2.116
C 0.401 1.868 -2.076
N 0.998 -1.838 -0.756
C 1.731 1.254 -0.189
C 1.654 1.627 -1.521
C -3.137 0.467 -1.982
H 2.636 0.500 2.448
C -1.714 0.965 2.121
H 4.277 0.986 1.995
H -3.410 0.631 -0.104
H -1.142 1.726 2.652
H -1.251 -0.014 2.252
H 0.660 0.854 1.622
N 1.339 -1.773 1.418
C -0.769 1.752 -1.330
C -2.363 -2.811 0.026
H 0.315 2.137 -3.120
S 3.380 -0.713 -0.088
O -1.822 1.296 0.738
C 1.886 -1.584 0.249
H 2.551 1.679 -2.118
H -2.354 -0.292 -2.054

Frequencies (harmonic, cm-1): 25, 36, 40, 62, 66, 84, 105, 111, 130, 134, 141, 144, 157, 186, 210, 217, 234, 236, 250, 275, 296, 301, 323, 342, 378, 381, 395, 408, 456, 465, 479, 513, 518, 533, 552, 554, 572, 608, 655, 672, 692, 703, 720, 726, 737, 741, 803, 847, 870, 942, 960, 977, 998, 1018, 1057, 1060, 1075, 1089, 1095, 1111, 1150, 1157, 1161, 1185, 1186, 1188, 1216, 1221, 1228, 1230, 1250, 1288, 1311, 1319, 1326, 1410, 1430, 1437, 1447, 1459, 1468, 1481, 1488, 1491, 1492, 1496, 1498, 1508, 1510, 1517, 1527, 1531, 1616, 1624, 1639, 3029, 3031, 3040, 3068, 3112, 3121, 3132, 3154, 3159, 3181, 3193, 3198, 3226, 3240, 3644, 3754
Zero-point energy: 779.0 kJ/mol
Entropy at 298.15 K (vibrations below 60 cm^-1 counted as 60): 660.7 J/(mol K)
Rotational constants (GHz): 0.375, 0.191, 0.163

## COc1nnc2ccccc2c1C(=O)O, C10H8N2O3

23
COc1nnc2ccccc2c1C(=O)O
C 0.470 0.089 -2.310
N 0.326 0.362 1.872
C -0.671 -0.260 1.224
C -1.933 -1.074 -0.841
O -2.100 -1.028 -2.031
C -0.767 -0.404 -0.158
C 1.576 0.640 -2.899
C -1.510 -0.605 3.435
H -0.294 -0.381 -2.904
C 2.590 1.277 -2.140
H 3.218 1.813 -0.156
H -0.591 -1.066 3.784
O -2.793 -1.745 -0.071
H -1.507 0.449 3.693
C 0.315 0.138 -0.895
O -1.644 -0.769 2.015
C 1.343 0.772 -0.143
H 3.448 1.703 -2.639
H 1.677 0.589 -3.974
N 1.319 0.877 1.206
H -2.569 -1.617 0.865
C 2.474 1.343 -0.783
H -2.378 -1.104 3.851

Frequencies (harmonic, cm-1): 29, 63, 84, 120, 198, 218, 223, 243, 322, 356, 385, 399, 434, 464, 511, 540, 546, 640, 655, 681, 716, 744, 761, 767, 793, 826, 878, 895, 932, 995, 1019, 1031, 1036, 1088, 1145, 1163, 1184, 1195, 1219, 1239, 1277, 1296, 1349, 1404, 1430, 1452, 1467, 1494, 1498, 1510, 1529, 1569, 1603, 1662, 1808, 3074, 3166, 3182, 3191, 3204, 3217, 3266, 3623
Zero-point energy: 448.6 kJ/mol
Entropy at 298.15 K (vibrations below 60 cm^-1 counted as 60): 455.4 J/(mol K)
Rotational constants (GHz): 0.996, 0.537, 0.351

## COc1nnc2nc(Cl)nnc2c1B(O)O, C6H5BClN5O3

21
COc1nnc2nc(Cl)nnc2c1B(O)O
C -0.213 0.411 0.429
C -2.631 -0.627 -2.604
H 3.065 -1.742 1.223
B -0.611 1.433 1.599
H 3.772 -0.317 2.037
O 0.268 1.728 2.582
C 3.205 -0.666 1.182
N -1.468 -1.194 -2.636
N 0.578 -1.419 -1.602
O 1.941 0.009 1.284
N -2.333 0.600 -0.703
C 1.020 -0.235 0.339
C -1.068 0.058 -0.627
H 3.703 -0.402 0.254
N 1.387 -1.104 -0.629
C -0.647 -0.847 -1.613
N -3.110 0.271 -1.669
Cl -3.759 -0.986 -3.836
H 1.100 1.261 2.471
O -1.823 2.019 1.631
H -2.375 1.747 0.887

Frequencies (harmonic, cm-1): 50, 63, 88, 103, 156, 170, 194, 209, 229, 279, 312, 352, 361, 398, 452, 456, 488, 531, 554, 585, 615, 659, 675, 688, 706, 765, 773, 807, 854, 907, 924, 1006, 1040, 1102, 1111, 1146, 1179, 1183, 1208, 1257, 1314, 1332, 1369, 1422, 1444, 1489, 1494, 1497, 1508, 1552, 1580, 1594, 3072, 3163, 3184, 3718, 3825
Zero-point energy: 354.0 kJ/mol
Entropy at 298.15 K (vibrations below 60 cm^-1 counted as 60): 484.6 J/(mol K)
Rotational constants (GHz): 0.931, 0.300, 0.227

## COc1nnc2nsnc2c1N(C)CNC(=O)c1cnn[nH]1, C10H11N9O2S

33
COc1nnc2nsnc2c1N(C)CNC(=O)c1cnn[nH]1
N 0.017 -3.307 -2.829
O 0.279 -2.464 2.416
H -0.945 -4.011 3.078
C 1.393 0.737 0.015
H -0.105 1.296 1.914
C 0.065 -3.143 -1.486
C 0.364 -1.797 -1.096
C 0.060 0.227 2.027
C 0.060 -3.624 3.223
N 0.520 -0.965 -2.153
O 0.439 3.334 0.621
S 0.313 -1.880 -3.461
C 0.181 -2.626 1.082
H 0.776 -4.404 2.981
C -0.716 3.506 -1.409
N 0.539 1.564 -0.809
C 0.138 2.798 -0.437
N -1.159 4.747 -1.124
H 0.227 1.157 -1.676
H -0.897 -0.264 2.170
N -1.917 5.240 -2.100
C -1.257 3.250 -2.648
C 0.424 -1.490 0.285
H -1.175 2.380 -3.274
H 1.917 1.400 0.700
H 2.111 0.239 -0.628
H 0.195 -3.281 4.243
N 0.700 -0.256 0.803
H -0.964 5.275 -0.289
N -0.174 -4.160 -0.640
H 0.679 0.047 2.903
N -0.105 -3.854 0.635
N -1.983 4.330 -3.037

Frequencies (harmonic, cm-1): 23, 29, 39, 58, 68, 90, 94, 126, 131, 150, 164, 198, 212, 216, 224, 245, 261, 314, 360, 367, 405, 427, 455, 491, 508, 520, 558, 588, 610, 631, 643, 673, 686, 706, 739, 752, 784, 793, 803, 806, 856, 877, 920, 950, 981, 998, 1016, 1073, 1078, 1090, 1093, 1142, 1148, 1154, 1183, 1192, 1201, 1207, 1234, 1250, 1270, 1309, 1323, 1346, 1354, 1377, 1416, 1429, 1449, 1461, 1472, 1485, 1494, 1498, 1505, 1510, 1522, 1542, 1566, 1591, 1610, 1726, 3056, 3061, 3099, 3134, 3144, 3156, 3159, 3170, 3268, 3603, 3640
Zero-point energy: 630.1 kJ/mol
Entropy at 298.15 K (vibrations below 60 cm^-1 counted as 60): 604.5 J/(mol K)
Rotational constants (GHz): 0.424, 0.157, 0.123